# Vibrations (computed, isolated molecules, harmonic)

## COCCO/C=C/CC(=O)O, C7H12O4

Harmonic vibrations (cm^-1): 30, 35, 43, 78, 84, 122, 169, 231, 242, 300, 307, 344, 354, 431, 520, 550, 638, 659, 694, 802, 876, 887, 901, 946, 967, 1070, 1076, 1128, 1136, 1156, 1180, 1192, 1214, 1236, 1257, 1272, 1299, 1315, 1332, 1373, 1404, 1422, 1451, 1462, 1483, 1501, 1505, 1506, 1522, 1717, 1821, 2982, 2994, 3017, 3029, 3034, 3049, 3072, 3097, 3144, 3188, 3215, 3776
Zero-point energy: 501 kJ/mol
Entropy at 298.15 K (vibrations below 60 cm^-1 counted as 60): 469.7 J/(mol K)
Rotational constants (GHz): 4.571, 0.305, 0.294

## COCCO/C=C\CC(=O)O, C7H12O4

Harmonic vibrations (cm^-1): 23, 39, 45, 74, 132, 147, 182, 222, 246, 278, 334, 364, 426, 495, 513, 562, 629, 659, 687, 784, 859, 891, 904, 950, 966, 1002, 1056, 1098, 1128, 1155, 1160, 1177, 1194, 1225, 1245, 1274, 1291, 1303, 1331, 1389, 1402, 1434, 1440, 1462, 1482, 1492, 1502, 1509, 1524, 1723, 1811, 2978, 2999, 3014, 3024, 3063, 3064, 3114, 3127, 3134, 3135, 3203, 3774
Zero-point energy: 502 kJ/mol
Entropy at 298.15 K (vibrations below 60 cm^-1 counted as 60): 460.2 J/(mol K)
Rotational constants (GHz): 1.302, 0.933, 0.631

## CN(C)C(=O)CCF, C5H10FNO

Harmonic vibrations (cm^-1): 52, 70, 106, 119, 157, 162, 213, 318, 356, 418, 484, 580, 627, 822, 824, 988, 1049, 1085, 1088, 1104, 1132, 1169, 1181, 1233, 1308, 1321, 1324, 1422, 1438, 1459, 1477, 1487, 1503, 1511, 1515, 1526, 1556, 1716, 3021, 3027, 3052, 3089, 3092, 3095, 3097, 3155, 3172, 3176
Zero-point energy: 400 kJ/mol
Entropy at 298.15 K (vibrations below 60 cm^-1 counted as 60): 407.3 J/(mol K)
Rotational constants (GHz): 4.352, 1.041, 0.858

## C[Si](C)(C)CO[C@H]1C[C@@H]1C(N)=O, C8H17NO2Si

Harmonic vibrations (cm^-1): 21, 35, 58, 64, 99, 132, 140, 156, 161, 179, 191, 203, 211, 235, 241, 270, 301, 398, 446, 461, 553, 616, 622, 678, 686, 698, 717, 718, 741, 779, 806, 824, 853, 868, 885, 886, 909, 980, 1006, 1059, 1072, 1083, 1113, 1141, 1204, 1237, 1240, 1274, 1287, 1289, 1295, 1312, 1390, 1443, 1457, 1461, 1462, 1467, 1471, 1479, 1479, 1499, 1628, 1754, 2969, 3010, 3028, 3028, 3030, 3109, 3110, 3111, 3112, 3117, 3119, 3139, 3156, 3178, 3259, 3608, 3746
Zero-point energy: 636 kJ/mol
Entropy at 298.15 K (vibrations below 60 cm^-1 counted as 60): 539.5 J/(mol K)
Rotational constants (GHz): 1.570, 0.333, 0.314